Conformers of O=C/C=C\Cc1cccs1 (computed, isolated molecules, atoms numbered as in the SMILES, hydrogens last, machine-learned potential, ±0.4 kJ/mol)

conformer  shape                                                  ΔE (kJ/mol)
1          O1-C2-C3-C4 177°; C3-C4-C5-C6 124°; C4-C5-C6-C7 116°   0.0
2          O1-C2-C3-C4 180°; C3-C4-C5-C6 113°; C4-C5-C6-C7 -34°   0.5
3          O1-C2-C3-C4 -179°; C3-C4-C5-C6 -122°; C4-C5-C6-C7 98°  2.0
4          O1-C2-C3-C4 2°; C3-C4-C5-C6 176°; C4-C5-C6-C7 -108°    3.7
5          O1-C2-C3-C4 -12°; C3-C4-C5-C6 -138°; C4-C5-C6-C7 87°   4.2